One bond to hydrogen stretched or pressed, calculated positions (Å) and forces (meV/Å, ±9). Atoms in the order of the SMILES, hydrogens last

molecule	bond	relaxed length (Å)	length (Å)	force on H, away from its neighbour (meV/Å)	energy above the relaxed shape (meV)
CC(=O)C[C@H](C#N)[C@@H]1CO1	C1–H13	1.090	1.200	-2661	162
COC(=O)[C@H]1C=CCC[C@@H]1[S@@](C)=O	C8–H20	1.090	0.959	6331	364
O=[N+]([O-])[C@H]1CCC[C@H](OS(=O)(=O)O)C1	C6–H19	1.091	1.200	-2604	158

CC(=O)C[C@H](C#N)[C@@H]1CO1

19
positions, forces
C -2.495 1.203 1.234 -1134 -1998 -573
C -1.020 0.991 1.032 -68 -110 -61
O -0.221 1.073 1.940 -13 25 29
C -0.579 0.680 -0.383 -8 17 0
C 0.901 0.299 -0.461 18 -4 3
C 1.344 0.317 -1.857 -10 13 21
N 1.687 0.333 -2.961 10 -1 -26
C 1.132 -1.055 0.177 16 -30 6
C 1.951 -2.101 -0.429 -23 37 -26
O 0.518 -2.155 -0.490 11 5 9
H -2.693 1.458 2.270 -51 -71 -4
H -2.852 1.997 0.578 -62 -70 -44
H -3.088 0.203 0.938 1316 2217 657
H -1.192 -0.126 -0.790 9 2 -2
H -0.781 1.562 -0.996 2 -4 0
H 1.487 1.037 0.090 -7 -4 -6
H 1.004 -1.050 1.252 -3 -1 -11
H 2.405 -2.846 0.209 8 -15 12
H 2.435 -1.914 -1.379 -11 -6 12

COC(=O)[C@H]1C=CCC[C@@H]1[S@@](C)=O

27
positions, forces
C 0.246 2.492 -2.698 18 -20 -23
O 0.252 1.164 -2.157 4 18 -4
C 0.135 1.106 -0.824 -9 8 19
O 0.000 2.078 -0.124 3 -2 -14
C 0.241 -0.326 -0.336 3 -36 5
C 1.717 -0.658 -0.320 32 6 -14
C 2.372 -1.090 0.756 -77 94 -41
C 1.689 -1.379 2.059 -2509 4850 -2565
C 0.203 -1.627 1.838 -34 113 -20
C -0.425 -0.498 1.025 -12 11 2
S -2.187 -0.941 0.861 -18 15 4
C -2.777 0.484 -0.060 -8 -30 9
O -2.248 -2.090 -0.080 3 -8 -7
H 0.323 2.367 -3.772 -2 4 14
H -0.675 3.003 -2.433 -14 6 2
H 1.091 3.057 -2.315 -3 0 6
H -0.253 -0.973 -1.069 4 10 6
H 2.245 -0.492 -1.251 -9 -5 -5
H 3.437 -1.264 0.687 22 -14 -2
H 2.088 -2.149 2.469 2628 -5091 2695
H 1.837 -0.546 2.752 -43 98 -42
H -0.318 -1.722 2.791 0 1 -6
H 0.067 -2.563 1.294 3 -26 -11
H -0.394 0.442 1.581 2 -25 -5
H -2.526 1.402 0.466 2 19 8
H -3.855 0.365 -0.136 12 3 -2
H -2.341 0.465 -1.057 -1 3 -6

O=[N+]([O-])[C@H]1CCC[C@H](OS(=O)(=O)O)C1

25
positions, forces
O 1.190 2.966 1.096 -5 -11 -1
N 0.347 2.696 0.255 26 23 -9
O -0.364 3.509 -0.315 -15 -4 7
C 0.206 1.260 -0.159 -18 -7 29
C 1.279 0.959 -1.197 -87 3 -75
C 1.166 -0.496 -1.642 -1997 -332 -1089
C 1.250 -1.447 -0.452 -116 -5 -101
C 0.232 -1.105 0.617 -16 -29 46
O -1.071 -1.393 0.005 3 -6 11
S -2.338 -1.491 0.914 38 10 44
O -3.302 -2.205 0.167 -17 -9 -11
O -1.950 -1.849 2.225 -8 5 -26
O -2.812 0.016 1.001 -20 -1 -16
C 0.320 0.349 1.048 -24 -1 -6
H -0.783 1.204 -0.606 11 0 -10
H 2.257 1.142 -0.747 10 -22 2
H 1.168 1.634 -2.046 6 -14 18
H 1.958 -0.725 -2.353 -89 -8 -45
H 0.124 -0.663 -2.213 2263 361 1237
H 2.237 -1.379 0.010 25 20 -1
H 1.105 -2.479 -0.769 4 6 10
H 0.326 -1.761 1.480 -7 18 -22
H -3.478 0.162 0.318 14 -3 12
H 1.289 0.499 1.523 13 3 4
H -0.446 0.579 1.787 5 1 -5